Computed conformers (gas phase, atoms numbered as in the SMILES, hydrogens last, ±0.4 kJ/mol):

**CC(C)(C)[C@H]1C[C@@H](Cc2ccccn2)CC[C@H]1NN**

conformer,shape,energy above the lowest (kJ/mol)
1,C1-C2-C5-C6 -45°; C6-C7-C8-C9 -172°; C7-C8-C9-C10 -111°; C16-C17-N18-N19 -63°; C17-N18-N19-H45 31°; C2 on C5 equatorial; C8 on C7 equatorial; N18 on C17 axial,0.0
2,C1-C2-C5-C6 -41°; C6-C7-C8-C9 -60°; C7-C8-C9-C10 -76°; C16-C17-N18-N19 -71°; C17-N18-N19-H45 -29°; C2 on C5 equatorial; C8 on C7 equatorial; N18 on C17 axial,0.8
3,C1-C2-C5-C6 75°; C6-C7-C8-C9 -60°; C7-C8-C9-C10 -74°; C16-C17-N18-N19 -62°; C17-N18-N19-H45 32°; C2 on C5 equatorial; C8 on C7 equatorial; N18 on C17 axial,1.3
4,C1-C2-C5-C6 -166°; C6-C7-C8-C9 -176°; C7-C8-C9-C10 78°; C16-C17-N18-N19 -64°; C17-N18-N19-H45 32°; C2 on C5 equatorial; C8 on C7 equatorial; N18 on C17 axial,2.1
5,C1-C2-C5-C6 -45°; C6-C7-C8-C9 62°; C7-C8-C9-C10 -92°; C16-C17-N18-N19 -59°; C17-N18-N19-H45 -155°; C2 on C5 equatorial; C8 on C7 equatorial; N18 on C17 axial,2.6

**CC(C)(C)[C@H]1C[C@@H](Cc2ccccn2)CC[C@@H]1NN**

conformer,shape,energy above the lowest (kJ/mol)
1,C1-C2-C5-C6 41°; C6-C7-C8-C9 -62°; C7-C8-C9-C10 111°; C16-C17-N18-N19 -58°; C17-N18-N19-H45 -151°; C2 on C5 equatorial; C8 on C7 equatorial; N18 on C17 equatorial,0.0
2,C1-C2-C5-C6 38°; C6-C7-C8-C9 -59°; C7-C8-C9-C10 -75°; C16-C17-N18-N19 61°; C17-N18-N19-H45 154°; C2 on C5 equatorial; C8 on C7 equatorial; N18 on C17 equatorial,1.4
3,C1-C2-C5-C6 -79°; C6-C7-C8-C9 -172°; C7-C8-C9-C10 -110°; C16-C17-N18-N19 -68°; C17-N18-N19-H45 -32°; C2 on C5 equatorial; C8 on C7 equatorial; N18 on C17 equatorial,2.4
4,C1-C2-C5-C6 40°; C6-C7-C8-C9 -60°; C7-C8-C9-C10 -78°; C16-C17-N18-N19 -68°; C17-N18-N19-H45 -32°; C2 on C5 equatorial; C8 on C7 equatorial; N18 on C17 equatorial,3.1
5,C1-C2-C5-C6 36°; C6-C7-C8-C9 -174°; C7-C8-C9-C10 80°; C16-C17-N18-N19 69°; C17-N18-N19-H45 -88°; C2 on C5 equatorial; C8 on C7 equatorial; N18 on C17 equatorial,5.8